# Reaction energies, calculated (isolated molecules, 298.15 K, ±3 kJ/mol)

| reaction | ΔH (kJ/mol) | Gibbs energy of reaction (kJ/mol) |
| --- | --- | --- |
| O=C(O)C=CC=Cc1cccs1 + O = O=C(O)C=CC(O)Cc1cccs1 | -8 | 40 |
| O=C(O)CC=CC=Cc1ccc([N+](=O)[O-])cc1 + CN = CNC(=O)CC=CC=Cc1ccc([N+](=O)[O-])cc1 + O | -29 | -26 |
| O=CC=CC=CC1CO1 + C#N = N#CC(O)C=CC=CC1CO1 | -36 | 9 |
| O=CC=CC=CCCO + Br = O=CC(Br)CC=CCCO | -33 | 15 |
| O=CC=CC=COc1ccccc1 + BrBr = O=CC(Br)C(Br)C=COc1ccccc1 | -75 | -27 |
| O=CC=CC=Cc1ccncc1 + [H][H] = OCC=CC=Cc1ccncc1 | -57 | -22 |
| O=[N+]([O-])C=CC=CCl + Cl = O=[N+]([O-])C=CCC(Cl)Cl | -34 | 10 |
| O=[N+]([O-])C=CC=COc1ccccc1 + Cl = O=[N+]([O-])CC(Cl)C=COc1ccccc1 | -39 | 6 |